**Calculated reaction energies (gas phase, 298.15 K, ±0.4 to 1 kcal/mol)**

reaction: reaction enthalpy (kcal/mol); ΔG (kcal/mol)
Cc1ccc(CC(N)(C#N)OC(F)(F)F)cc1 + O[N+](=O)[O-] (nitric acid) ⇌ Cc1ccc(CC(N)(C#N)OC(F)(F)F)c([N+](=O)[O-])c1 + O (water): -27.5; -25.5
Cc1ccc(CC(N)(C#N)OC(F)(F)F)cc1 + O (water) ⇌ Cc1ccc(CC(N)(OC(F)(F)F)C(N)=O)cc1: -24.1; -12.4
Cc1ccc(CC(N)(C#N)OC(F)(F)F)cc1 + O[N+](=O)[O-] (nitric acid) ⇌ Cc1ccc(CC(N)(C#N)OC(F)(F)F)cc1[N+](=O)[O-] + O (water): -26.7; -24.2
Cc1ccc(CC(N)(C#N)OC(F)(F)F)cc1 + ClCl (chlorine) ⇌ N#CC(N)(Cc1ccc(CCl)cc1)OC(F)(F)F + Cl (hydrogen chloride): -26.8; -25.6
Cc1ccc(CC(N)(C#N)OC(F)(F)F)cc1 + ClCl (chlorine) ⇌ Cc1ccc(CC(N)(C#N)OC(F)(F)F)cc1Cl + Cl (hydrogen chloride): -29.8; -28.4
Cc1ccc(CC(N)(C#N)OC(F)(F)F)cc1 + ClCl (chlorine) ⇌ Cc1ccc(CC(N)(C#N)OC(F)(F)F)c(Cl)c1 + Cl (hydrogen chloride): -28.3; -27.3
Cc1ccc(CC(N)(C#N)OC(F)(F)F)cc1 + ClCl (chlorine) ⇌ Cc1ccc(C(Cl)C(N)(C#N)OC(F)(F)F)cc1 + Cl (hydrogen chloride): -25.5; -24.7
Cc1ccc(CC(N)(C#N)OC(F)(F)F)cc1 + C (methane) ⇌ CC#N (acetonitrile) + Cc1ccc(CC(N)OC(F)(F)F)cc1: -6.5; -8.1
O=CC1COCOC1 + NO (hydroxylamine) ⇌ ON=CC1COCOC1 + O (water): -14.0; -12.5
O=CC1COCOC1 + O (water) ⇌ OC(O)C1COCOC1: -9.0; 3.1
O=CC1COCOC1 + ClCl (chlorine) ⇌ O=CC1COC(Cl)OC1 + Cl (hydrogen chloride): -33.4; -32.9
O=CC1COCOC1 + OO (hydrogen peroxide) ⇌ O=C(O)C1COCOC1 + O (water): -89.2; -87.6
O=CC1COCOC1 + ClCl (chlorine) ⇌ O=CC1COCOC1Cl + Cl (hydrogen chloride): -31.6; -31.0
O=CC1COCOC1 + [H][H] (hydrogen) ⇌ OCC1COCOC1: -18.7; -9.9
O=CC1COCOC1 + CN (methylamine) ⇌ CN=CC1COCOC1 + O (water): -6.4; -5.0
O=CC1COCOC1 + C#N (hydrogen cyanide) ⇌ N#CC(O)C1COCOC1: -15.4; -4.1
C=[N+](C)[O-] + ClCl (chlorine) ⇌ C=[N+]([O-])CCl + Cl (hydrogen chloride): -25.4; -24.9
CC(C)(C)c1cccc(C(F)(F)F)n1 + ClCl (chlorine) ⇌ CC(C)(C)c1ccc(Cl)c(C(F)(F)F)n1 + Cl (hydrogen chloride): -25.3; -24.6
CC(C)(C)c1cccc(C(F)(F)F)n1 + C (methane) ⇌ CC (ethane) + CC(C)c1cccc(C(F)(F)F)n1: 3.6; 2.0
CC(C)(C)c1cccc(C(F)(F)F)n1 + ClCl (chlorine) ⇌ CC(C)(CCl)c1cccc(C(F)(F)F)n1 + Cl (hydrogen chloride): -29.8; -29.0
CC(C)(C)c1cccc(C(F)(F)F)n1 + ClCl (chlorine) ⇌ CC(C)(C)c1nc(C(F)(F)F)ccc1Cl + Cl (hydrogen chloride): -25.0; -24.4
CC(C)(C)c1cccc(C(F)(F)F)n1 + O[N+](=O)[O-] (nitric acid) ⇌ CC(C)(C)c1nc(C(F)(F)F)ccc1[N+](=O)[O-] + O (water): -21.2; -19.8
CC(C)(C)c1cccc(C(F)(F)F)n1 + O[N+](=O)[O-] (nitric acid) ⇌ CC(C)(C)c1cc([N+](=O)[O-])cc(C(F)(F)F)n1 + O (water): -27.2; -25.8
CSC=C=CCC1CC1 + ClCl (chlorine) ⇌ ClCSC=C=CCC1CC1 + Cl (hydrogen chloride): -26.3; -25.6
CSC=C=CCC1CC1 + [H][H] (hydrogen) ⇌ CSCC=CCC1CC1: -38.8; -30.1
CSC=C=CCC1CC1 + Br (hydrogen bromide) ⇌ CSCC(Br)=CCC1CC1: -26.7; -15.6
CSC=C=CCC1CC1 + [H][H] (hydrogen) ⇌ CSC=C=CCC(C)C: -37.5; -29.8
CSC=C=CCC1CC1 + BrBr (bromine) ⇌ CSC=C(Br)C(Br)CC1CC1: -38.9; -27.4
CSC=C=CCC1CC1 + ClCl (chlorine) ⇌ CSC=C=CCC1CC1Cl + Cl (hydrogen chloride): -28.6; -27.7
CSC=C=CCC1CC1 + O (water) ⇌ CSC=CC(O)CC1CC1: -20.2; -9.0
CSC=C=CCC1CC1 + O (water) ⇌ CSC=C(O)CCC1CC1: -26.0; -14.4
Cc1ccc(C(C=O)C[N+](=O)[O-])cc1 + NO (hydroxylamine) ⇌ Cc1ccc(C(C=NO)C[N+](=O)[O-])cc1 + O (water): -13.1; -11.5
Cc1ccc(C(C=O)C[N+](=O)[O-])cc1 + 3 [H][H] (hydrogen) ⇌ Cc1ccc(C(C=O)CN)cc1 + 2 O (water): -104.1; -100.7
Cc1ccc(C(C=O)C[N+](=O)[O-])cc1 + O (water) ⇌ Cc1ccc(C(C[N+](=O)[O-])C(O)O)cc1: -7.9; 4.0
Cc1ccc(C(C=O)C[N+](=O)[O-])cc1 + CN (methylamine) ⇌ CN=CC(C[N+](=O)[O-])c1ccc(C)cc1 + O (water): -6.3; -4.8
Cc1ccc(C(C=O)C[N+](=O)[O-])cc1 + O[N+](=O)[O-] (nitric acid) ⇌ Cc1ccc(C(C=O)C[N+](=O)[O-])c([N+](=O)[O-])c1 + O (water): -26.5; -24.5
Cc1ccc(C(C=O)C[N+](=O)[O-])cc1 + OO (hydrogen peroxide) ⇌ Cc1ccc(C(C[N+](=O)[O-])C(=O)O)cc1 + O (water): -87.2; -85.7
Cc1ccc(C(C=O)C[N+](=O)[O-])cc1 + [H][H] (hydrogen) ⇌ Cc1ccc(C(CO)C[N+](=O)[O-])cc1: -18.2; -8.7
Cc1ccc(C(C=O)C[N+](=O)[O-])cc1 + O[N+](=O)[O-] (nitric acid) ⇌ Cc1ccc(C(C=O)C[N+](=O)[O-])cc1[N+](=O)[O-] + O (water): -27.1; -24.7